## Electron affinities of radicals, calculated (isolated molecules, 298.15 K, ±0.5 kcal/mol)

| radical | anion | electron affinity (kcal/mol) |
| --- | --- | --- |
| [CH2]C(=O)NCC(=O)OCS | [CH2-]C(=O)NCC(=O)OCS | 44.5 |
| CC(=O)[N]CC(=O)OCS | CC(=O)[N-]CC(=O)OCS | 70.3 |
| CC(=O)N[CH]C(=O)OCS | CC(=O)N[CH-]C(=O)OCS | 44.8 |
| CC(=O)NCC(=O)OC[S] | CC(=O)NCC(=O)OC[S-] | 65.9 |
| [CH2]C(=O)NCC(=O)OCS(C)(=O)=O | [CH2-]C(=O)NCC(=O)OCS(C)(=O)=O | 54.7 |
| CC(=O)[N]CC(=O)OCS(C)(=O)=O | CC(=O)[N-]CC(=O)OCS(C)(=O)=O | 80.2 |
| CC(=O)N[CH]C(=O)OCS(C)(=O)=O | CC(=O)N[CH-]C(=O)OCS(C)(=O)=O | 55.1 |
| CC(=O)NCC(=O)O[CH]S(C)(=O)=O | CC(=O)NCC(=O)O[CH-]S(C)(=O)=O | 57.4 |
| [CH2]S(=O)(=O)COC(=O)CNC(C)=O | [CH2-]S(=O)(=O)COC(=O)CNC(C)=O | 66.2 |
| [CH2]C(=O)NCC(=O)OC[N+](=O)[O-] | [CH2-]C(=O)NCC(=O)OC[N+](=O)[O-] | 49.7 |
| CC(=O)[N]CC(=O)OC[N+](=O)[O-] | CC(=O)[N-]CC(=O)OC[N+](=O)[O-] | 77.6 |
| CC(=O)N[CH]C(=O)OC[N+](=O)[O-] | CC(=O)N[CH-]C(=O)OC[N+](=O)[O-] | 51.7 |
| [CH2]C(=O)NCOC(=O)CBr | [CH2-]C(=O)NCOC(=O)CBr | 47.0 |
| CC(=O)[N]COC(=O)CBr | CC(=O)[N-]COC(=O)CBr | 77.2 |
| CC(=O)NCOC(=O)[CH]Br | CC(=O)NCOC(=O)[CH-]Br | 55.9 |
| [CH2]C(=O)NCOC(=O)CC#N | [CH2-]C(=O)NCOC(=O)CC#N | 50.8 |
| CC(=O)[N]COC(=O)CC#N | CC(=O)[N-]COC(=O)CC#N | 78.9 |
| CC(=O)NCOC(=O)[CH]C#N | CC(=O)NCOC(=O)[CH-]C#N | 73.0 |
| [CH2]C(=O)NCOC(=O)CC(F)(F)F | [CH2-]C(=O)NCOC(=O)CC(F)(F)F | 47.9 |
| CC(=O)[N]COC(=O)CC(F)(F)F | CC(=O)[N-]COC(=O)CC(F)(F)F | 76.3 |
| CC(=O)NCOC(=O)[CH]C(F)(F)F | CC(=O)NCOC(=O)[CH-]C(F)(F)F | 71.2 |
| [CH2]C(=O)NCOC(=O)CC(N)=O | [CH2-]C(=O)NCOC(=O)CC(N)=O | 49.9 |
| CC(=O)[N]COC(=O)CC(N)=O | CC(=O)[N-]COC(=O)CC(N)=O | 86.6 |
| CC(=O)NCOC(=O)[CH]C(N)=O | CC(=O)NCOC(=O)[CH-]C(N)=O | 70.3 |
| CC(=O)NCOC(=O)CC([NH])=O | CC(=O)NCOC(=O)CC([NH-])=O | 84.3 |
| [CH2]C(=O)NCOC(=O)CC1CC1 | [CH2-]C(=O)NCOC(=O)CC1CC1 | 42.7 |
| CC(=O)[N]COC(=O)CC1CC1 | CC(=O)[N-]COC(=O)CC1CC1 | 70.1 |
| CC(=O)NCOC(=O)[CH]C1CC1 | CC(=O)NCOC(=O)[CH-]C1CC1 | 44.4 |